**Calculated deprotonation enthalpies (gas phase, 298.15 K, ±0.5 kcal/mol)**

CC(=O)OCC(O)O:

| ion formed | atom | deprotonation enthalpy (kcal/mol) |
| --- | --- | --- |
| CC(=O)OCC([O-])O | O | 356.2 |
| [CH2-]C(=O)OCC(O)O | C | 356.2 |

CC(C)(C)C(O)CCO:

| ion formed | atom | deprotonation enthalpy (kcal/mol) |
| --- | --- | --- |
| CC(C)(C)C([O-])CCO | O | 356.3 |
| CC(C)(C)C(O)CC[O-] | O | 357.5 |